## Geometry (computed, isolated molecules, Å, at the energy minimum)

### CC(=O)CC[P@@H]c1ccccc1, C10H13OP

25
CC(=O)CC[P@@H]c1ccccc1
H 1.855 0.460 0.906
H -1.706 1.159 -2.027
H 1.359 -0.495 3.124
C -1.608 1.019 2.518
H 0.419 -3.157 -1.502
C -0.649 0.891 -2.057
H -2.069 2.177 0.774
H -0.865 -0.155 4.155
C 1.231 -2.446 -1.348
H -0.751 -0.791 -0.686
C 0.604 0.079 2.606
C -0.076 1.375 0.673
C -1.321 1.576 1.277
C 0.883 0.622 1.355
H -1.164 -1.186 -2.335
H -2.578 1.180 2.968
H -0.297 1.092 -3.069
O 1.702 -0.533 -2.685
C -0.483 -0.582 -1.725
C 0.905 -1.123 -1.990
H 1.534 1.595 -1.127
P 0.232 2.111 -0.970
H 1.330 -2.299 -0.272
C -0.645 0.270 3.187
H 2.159 -2.839 -1.750

Rotational constants (GHz): 1.238, 0.569, 0.464

### CC(C)(C)[C@@H]1CSCc2cc(Br)c3ccccc3c21, C17H19BrS

38
CC(C)(C)[C@@H]1CSCc2cc(Br)c3ccccc3c21
H -0.204 -3.664 1.343
H 0.293 1.584 -3.055
H 2.959 1.334 0.983
C -1.866 1.311 0.653
C 1.325 0.845 -1.311
H -0.104 2.470 -1.584
C -0.540 -2.650 1.178
H -1.188 2.104 0.386
H 0.619 1.671 0.509
Br -3.044 -3.740 1.800
C -1.382 -0.019 0.783
C -3.692 -0.670 1.337
H -4.393 -1.446 1.606
H -0.787 0.863 -1.861
C 2.234 0.540 1.145
H 2.533 -0.931 -1.674
C -2.333 -1.019 1.146
C -3.186 1.626 0.854
H 1.730 -0.273 -3.097
H 1.959 -3.001 1.343
C 2.517 1.783 -1.503
H 3.443 1.328 -1.155
C 0.001 -0.358 0.581
C 0.405 -1.660 0.809
C 1.815 -2.170 0.654
C 1.614 -0.472 -2.031
H 1.943 -2.559 -0.357
H 1.881 0.617 2.173
C 0.105 1.477 -1.986
H 0.789 -1.176 -1.915
H 2.368 2.726 -0.972
H 2.638 2.013 -2.562
S 3.164 -0.992 0.953
H -5.153 0.876 1.348
H -3.512 2.651 0.749
C -4.114 0.625 1.194
C -1.859 -2.344 1.323
C 1.025 0.700 0.217

Rotational constants (GHz): 0.445, 0.187, 0.147

### C#Cn1ccc(Cl)c1, C6H4ClN

12
C#Cn1ccc(Cl)c1
C 0.032 1.206 -0.047
C -0.250 -0.927 0.640
C -0.615 -0.093 1.657
H 0.299 1.981 -0.741
H 1.322 -1.317 -3.614
H -0.641 2.138 1.812
C 0.587 -0.568 -1.609
Cl -1.187 -0.589 3.193
H -0.235 -1.998 0.562
N 0.149 -0.122 -0.412
C -0.441 1.254 1.233
C 0.980 -0.965 -2.673

Rotational constants (GHz): 6.001, 0.930, 0.805

### Cc1c(Cl)c(C(=O)N[Si](C)(C)C[N+](=O)[O-])nn1/C=N\O, C9H14ClN5O4Si

34
Cc1c(Cl)c(C(=O)N[Si](C)(C)C[N+](=O)[O-])nn1/C=N\O
O 0.654 -2.691 -2.166
H 0.539 -3.270 2.590
N -2.273 1.808 -0.292
Si 1.854 -2.096 0.874
N 1.516 -3.336 -1.585
C -1.610 2.806 -0.953
C 2.537 -2.581 -0.830
H 2.765 -1.679 -1.391
H 0.197 -3.927 0.983
C 0.985 -3.546 1.634
C 3.268 -1.468 1.889
H 4.034 -2.236 2.006
O -3.834 3.698 0.766
H 2.923 -1.181 2.882
H -0.347 -1.023 0.829
C -0.246 1.164 -0.303
N -1.462 0.800 0.087
O 1.558 -4.558 -1.535
H -4.551 4.195 1.167
C -2.247 3.986 -1.588
C -3.646 1.639 -0.041
H -1.684 4.246 -2.481
N 0.632 -0.875 0.630
C -0.291 2.411 -0.961
C 0.913 0.278 -0.041
H 3.716 -0.595 1.416
H -2.246 4.841 -0.915
O 2.041 0.566 -0.407
H -4.038 0.655 -0.244
Cl 0.979 3.289 -1.681
H 3.407 -3.225 -0.739
N -4.450 2.494 0.450
H 1.686 -4.362 1.813
H -3.277 3.774 -1.863

Rotational constants (GHz): 0.470, 0.144, 0.133

### CC(=O)C#CCC(C)(C)C, C9H14O

24
CC(=O)C#CCC(C)(C)C
H -3.091 0.778 -1.324
C 1.608 0.432 1.015
H 0.376 -1.738 -0.874
C 3.566 1.403 2.238
H -2.085 0.396 -2.726
H -1.074 -1.189 1.149
C -2.463 0.010 -1.778
H -0.044 -1.081 -2.461
H -2.489 -1.796 0.283
C 2.746 0.192 1.888
C -1.316 -0.380 -0.850
C 0.670 0.664 0.288
H -0.116 1.284 -1.538
H -1.050 -2.334 -1.730
O 3.003 -0.921 2.297
H -2.501 -0.163 0.955
C -0.477 0.885 -0.587
H 3.952 1.856 1.325
H -1.112 1.655 -0.143
H 2.933 2.144 2.724
C -0.454 -1.446 -1.517
C -1.876 -0.912 0.465
H 4.383 1.115 2.891
H -3.090 -0.855 -1.991

Rotational constants (GHz): 3.043, 0.538, 0.511

### CC/N=C\[S@@](C)=O, C4H9NOS

16
CC/N=C\[S@@](C)=O
O -0.531 0.196 -3.196
H -1.638 1.625 1.915
H 2.261 -0.351 -2.496
H -0.209 1.620 2.952
H 1.920 -0.743 -0.786
N -0.960 -0.600 0.517
H 1.197 -1.729 -2.102
C 1.521 -0.736 -1.799
H -1.347 0.264 2.997
C -0.915 -0.624 -0.741
S 0.107 0.380 -1.872
H -1.575 -1.266 -1.327
C -0.078 0.289 1.262
H 0.693 -0.339 1.712
H 0.420 1.019 0.615
C -0.866 0.994 2.350

Rotational constants (GHz): 4.722, 1.144, 1.078